## Computed geometry (isolated molecules, Å, at the energy minimum)

39
C15H19BrN4
H -2.58 -2.61 0.40
N 1.28 -0.86 0.17
C -0.82 -1.77 3.07
C -2.33 -1.75 2.84
H -2.45 0.12 1.72
H 4.11 1.09 -2.46
H 0.32 5.48 -1.56
H -2.68 -2.77 2.69
H 0.13 -1.87 -1.92
N 0.88 1.33 -0.42
C 2.11 4.67 -2.45
N 0.53 3.54 -1.00
H -2.81 -1.39 3.75
H 3.79 3.54 -3.15
Br -3.88 -1.06 -0.98
H -3.91 -0.84 1.75
H 1.05 -2.24 2.15
C -0.74 -2.19 -1.35
H -0.60 -2.49 3.86
H -1.23 -0.19 -0.76
C -1.13 -1.17 -0.29
H -0.52 -3.16 -0.90
H -0.22 -0.06 1.30
C 2.49 2.40 -1.86
C 1.30 2.43 -1.09
H -0.31 -3.07 1.41
H -0.50 -0.80 3.43
C 2.89 3.55 -2.56
H 1.80 -1.68 -0.06
C 1.63 0.25 -0.51
H -1.56 -2.34 -2.05
C 0.01 -2.12 1.84
C 3.20 1.17 -1.88
H 2.36 5.59 -2.96
C -2.83 -0.90 1.67
C -0.03 -1.00 0.79
C -2.48 -1.53 0.32
N 2.80 0.11 -1.23
C 0.94 4.60 -1.66

Structure: C[C@@H]1[C@H](Nc2ncc3cccnc3n2)CCCC[C@H]1Br